Proton affinities (computed, isolated molecules, 298.15 K, machine-learned potential, ±2 kJ/mol):

**CC(=O)C1=CC1P(C)C**

ion formed: atom, proton affinity (kJ/mol)
CC(=O)C1=CC1[PH+](C)C: P, 973
CC(=[OH+])C1=CC1P(C)C: O, 861

**CC(=O)C1C=C1C1CCC1**

CC(=[OH+])C1C=C1C1CCC1: O, 891

**CC(=O)C1C=C1c1ccc(Cl)cc1**

CC(=[OH+])C1C=C1c1ccc(Cl)cc1: O, 878

**CC(=O)CC1=CC1**

CC(=[OH+])CC1=CC1: O, 839